## Calculated enthalpies of homolysis of CC(=O)OCC(=O)OC(=O)CC(N)=O (gas phase, 298.15 K, ±0.03 eV)

| bond | radicals formed | enthalpy of homolysis (eV) |
| --- | --- | --- |
| N-H | CC(=O)OCC(=O)OC(=O)CC([NH])=O + [H] | 4.896 |
| C-N | CC(=O)OCC(=O)OC(=O)C[C]=O + [NH2] | 4.449 |
| C-O | C[C]=O + NC(=O)CC(=O)OC(=O)C[O] | 4.383 |
| C-H | [CH2]C(=O)OCC(=O)OC(=O)CC(N)=O + [H] | 4.334 |
| C-C | [CH3] + NC(=O)CC(=O)OC(=O)CO[C]=O | 4.238 |
| C-H | CC(=O)OCC(=O)OC(=O)[CH]C(N)=O + [H] | 4.088 |
| C-O | CC(=O)OCC([O])=O + NC(=O)C[C]=O | 4.027 |
| C-H | CC(=O)O[CH]C(=O)OC(=O)CC(N)=O + [H] | 4.023 |
| C-O | CC(=O)OC[C]=O + NC(=O)CC([O])=O | 3.994 |
| C-C | [CH2]OC(C)=O + NC(=O)CC(=O)O[C]=O | 3.851 |
| C-C | CC(=O)OCC(=O)O[C]=O + [CH2]C(N)=O | 3.813 |
| C-O | CC([O])=O + [CH2]C(=O)OC(=O)CC(N)=O | 3.630 |
| C-C | [CH2]C(=O)OC(=O)COC(C)=O + N[C]=O | 3.595 |